Bonds broken and formed (calculated, isolated molecules, 298.15 K, bond dissociation enthalpies in kcal/mol, ±0.5 kcal/mol):

c1ccc2onnc2c1 + ClCl (chlorine) → Clc1cccc2nnoc12 + Cl (hydrogen chloride); broken C-H in c1ccc2onnc2c1 115.6, Cl-Cl in ClCl (chlorine) 57.8; formed C-Cl in Clc1cccc2nnoc12 96.8, H-Cl in Cl (hydrogen chloride) 103.0; ΔH 173.4 - 199.8 = -26.4 kcal/mol

C=Cc1cccc2cc[nH]c12 + O (water) → C=Cc1cccc2cc(O)[nH]c12 + [H][H] (hydrogen); broken C-H in C=Cc1cccc2cc[nH]c12 118.5, O-H in O (water) 118.6; formed C-O in C=Cc1cccc2cc(O)[nH]c12 117.1, H-H in [H][H] (hydrogen) 104.1; ΔH 237.1 - 221.2 = 15.9 kcal/mol

CN(CS(C)(=O)=O)C(=O)CBr + [H][H] (hydrogen) → CNC(=O)CBr + CS(C)(=O)=O (dimethyl sulfone); broken N-C in CN(CS(C)(=O)=O)C(=O)CBr 93.2, H-H in [H][H] (hydrogen) 104.1; formed N-H in CNC(=O)CBr 108.9, C-H in CS(C)(=O)=O (dimethyl sulfone) 104.6; ΔH 197.3 - 213.5 = -16.2 kcal/mol